**Proton affinities, calculated (isolated molecules, 298.15 K, ±0.02 eV)**

NC(=O)C(N)C(=O)NCOC(F)(F)F:

{"ion_formed": "NC(=[OH+])C(N)C(=O)NCOC(F)(F)F", "atom": "O", "proton_affinity_ev": 9.191}
{"ion_formed": "NC(=O)C([NH3+])C(=O)NCOC(F)(F)F", "atom": "N", "proton_affinity_ev": 9.162}
{"ion_formed": "NC(=O)C(N)C(=[OH+])NCOC(F)(F)F", "atom": "O", "proton_affinity_ev": 9.086}

O=S(=O)(O)OC=CCC1CC1:

{"ion_formed": "O=S(O)(=[OH+])OC=CCC1CC1", "atom": "O", "proton_affinity_ev": 7.866}
{"ion_formed": "O=S(=O)(O)[OH+]C=CCC1CC1", "atom": "O", "proton_affinity_ev": 7.730}
{"ion_formed": "O=S(=O)([OH2+])OC=CCC1CC1", "atom": "O", "proton_affinity_ev": 7.197}

C=Cc1coc(F)n1:

{"ion_formed": "C=Cc1coc(F)[nH+]1", "atom": "N", "proton_affinity_ev": 8.816}

NC(=O)COC(=O)C(N)S:

{"ion_formed": "NC(=O)COC(=O)C([NH3+])S", "atom": "N", "proton_affinity_ev": 9.565}
{"ion_formed": "NC(=[OH+])COC(=O)C(N)S", "atom": "O", "proton_affinity_ev": 8.987}
{"ion_formed": "NC(=O)COC(=[OH+])C(N)S", "atom": "O", "proton_affinity_ev": 8.956}

CC(C)CC=CC(=O)CC1CC1:

{"ion_formed": "CC(C)CC=CC(=[OH+])CC1CC1", "atom": "O", "proton_affinity_ev": 9.305}

CC(=O)NC1CCc2nn[nH]c2CCO1:

{"ion_formed": "CC(=O)NC1CCc2[nH+]n[nH]c2CCO1", "atom": "N", "proton_affinity_ev": 9.797}
{"ion_formed": "CC(=[OH+])NC1CCc2nn[nH]c2CCO1", "atom": "O", "proton_affinity_ev": 9.336}
{"ion_formed": "CC(=O)NC1CCc2n[nH+][nH]c2CCO1", "atom": "N", "proton_affinity_ev": 9.328}